**Computed conformers (gas phase, atoms numbered as in the SMILES, hydrogens last, from a machine-learned potential, ±0.1 kcal/mol)**

CS[C@H]1C[C@H](NC(C)=O)[C@@H](N)[C@@](N)(C(=O)NCC[C@@H]2CCCS2)C1

{"conformer": "1", "shape": "C1-S2-C3-C4 170°; C4-C5-N6-C7 92°; C5-N6-C7-C8 -176°; C5-C10-N11-H37 57°; C10-C12-N13-H39 176°; S2 on C3 equatorial; N6 on C5 axial; N11 on C10 axial; N13 on C12 axial; C14 on C12 equatorial; hydrogen bond N6-H···N13 2.08 Å; hydrogen bond N16-H···N11 1.90 Å", "relative_energy_kcal_per_mol": 0.00}
{"conformer": "2", "shape": "C1-S2-C3-C4 69°; C4-C5-N6-C7 84°; C5-N6-C7-C8 -175°; C5-C10-N11-H37 -171°; C10-C12-N13-H39 -172°; S2 on C3 equatorial; N6 on C5 axial; N11 on C10 axial; N13 on C12 axial; C14 on C12 equatorial; hydrogen bond N6-H···N13 2.11 Å", "relative_energy_kcal_per_mol": 1.71}
{"conformer": "3", "shape": "C1-S2-C3-C4 54°; C4-C5-N6-C7 164°; C5-N6-C7-C8 176°; C5-C10-N11-H37 46°; C10-C12-N13-H39 57°; hydrogen bond N16-H···N11 1.88 Å", "relative_energy_kcal_per_mol": 2.27}
{"conformer": "4", "shape": "C1-S2-C3-C4 53°; C4-C5-N6-C7 163°; C5-N6-C7-C8 176°; C5-C10-N11-H37 49°; C10-C12-N13-H39 58°; hydrogen bond N16-H···N11 1.89 Å", "relative_energy_kcal_per_mol": 2.64}
{"conformer": "5", "shape": "C1-S2-C3-C4 170°; C4-C5-N6-C7 103°; C5-N6-C7-C8 -176°; C5-C10-N11-H37 -73°; C10-C12-N13-H39 58°; S2 on C3 equatorial; N6 on C5 axial; N11 on C10 axial; N13 on C12 axial; C14 on C12 equatorial; hydrogen bond N6-H···N13 2.18 Å; hydrogen bond N11-H···O15 2.05 Å", "relative_energy_kcal_per_mol": 5.99}

CC(=O)OCC(=O)/C=C/CN(C)C

{"conformer": "1", "shape": "C1-C2-O4-C5 176°; C2-O4-C5-C6 -63°; O4-C5-C6-O7 161°; C5-C6-C8-C9 -20°; C8-C9-C10-N11 -116°", "relative_energy_kcal_per_mol": 0.00}
{"conformer": "2", "shape": "C1-C2-O4-C5 178°; C2-O4-C5-C6 -70°; O4-C5-C6-O7 166°; C5-C6-C8-C9 171°; C8-C9-C10-N11 -13°", "relative_energy_kcal_per_mol": 0.50}
{"conformer": "3", "shape": "C1-C2-O4-C5 -179°; C2-O4-C5-C6 70°; O4-C5-C6-O7 -165°; C5-C6-C8-C9 -169°; C8-C9-C10-N11 -126°", "relative_energy_kcal_per_mol": 0.61}
{"conformer": "4", "shape": "C1-C2-O4-C5 172°; C2-O4-C5-C6 -75°; O4-C5-C6-O7 0°; C5-C6-C8-C9 -1°; C8-C9-C10-N11 -117°", "relative_energy_kcal_per_mol": 1.19}
{"conformer": "5", "shape": "C1-C2-O4-C5 -178°; C2-O4-C5-C6 -178°; O4-C5-C6-O7 -173°; C5-C6-C8-C9 -179°; C8-C9-C10-N11 12°", "relative_energy_kcal_per_mol": 1.40}

CC(=O)OCC(=O)/C=C\CN(C)C

{"conformer": "1", "shape": "C1-C2-O4-C5 171°; C2-O4-C5-C6 -74°; O4-C5-C6-O7 1°; C5-C6-C8-C9 174°; C8-C9-C10-N11 -170°", "relative_energy_kcal_per_mol": 0.00}
{"conformer": "2", "shape": "C1-C2-O4-C5 172°; C2-O4-C5-C6 -75°; O4-C5-C6-O7 1°; C5-C6-C8-C9 168°; C8-C9-C10-N11 -161°", "relative_energy_kcal_per_mol": 0.02}
{"conformer": "3", "shape": "C1-C2-O4-C5 -179°; C2-O4-C5-C6 68°; O4-C5-C6-O7 -160°; C5-C6-C8-C9 -151°; C8-C9-C10-N11 141°", "relative_energy_kcal_per_mol": 0.52}
{"conformer": "4", "shape": "C1-C2-O4-C5 -179°; C2-O4-C5-C6 68°; O4-C5-C6-O7 -160°; C5-C6-C8-C9 -149°; C8-C9-C10-N11 138°", "relative_energy_kcal_per_mol": 0.52}
{"conformer": "5", "shape": "C1-C2-O4-C5 177°; C2-O4-C5-C6 169°; O4-C5-C6-O7 147°; C5-C6-C8-C9 170°; C8-C9-C10-N11 -163°", "relative_energy_kcal_per_mol": 1.65}